**Conformers, calculated (gas phase, atoms numbered as in the SMILES, hydrogens last, ±0.1 kcal/mol)**

ON[C@@H]1CCC[C@H](Oc2cc3ccccc3nn2)S1:

conformer	shape	ΔE (kcal/mol)
1	H20-O1-N2-C3 124°; O1-N2-C3-C4 -77°; C6-C7-O8-C9 169°; C7-O8-C9-C10 165°; N2 on C3 axial; O8 on C7 axial	0.00
2	H20-O1-N2-C3 45°; O1-N2-C3-C4 66°; C6-C7-O8-C9 77°; C7-O8-C9-C10 -175°	4.09
3	H20-O1-N2-C3 123°; O1-N2-C3-C4 -175°; C6-C7-O8-C9 79°; C7-O8-C9-C10 -179°	4.44
4	H20-O1-N2-C3 -106°; O1-N2-C3-C4 -165°; C6-C7-O8-C9 172°; C7-O8-C9-C10 152°	4.58
5	H20-O1-N2-C3 -117°; O1-N2-C3-C4 -159°; C6-C7-O8-C9 85°; C7-O8-C9-C10 177°; N2 on C3 equatorial; O8 on C7 equatorial	5.10

ON[C@@H]1CCC[C@@H]1/C(=C/Cl)C(F)(F)F:

conformer	shape	ΔE (kcal/mol)
1	H15-O1-N2-C3 -122°; O1-N2-C3-C4 -161°; C6-C7-C8-C9 -13°; C7-C8-C11-F12 130°	0.00
2	H15-O1-N2-C3 -130°; O1-N2-C3-C4 66°; C6-C7-C8-C9 -17°; C7-C8-C11-F12 113°	0.85
3	H15-O1-N2-C3 -117°; O1-N2-C3-C4 -156°; C6-C7-C8-C9 -19°; C7-C8-C11-F12 -1°	1.67
4	H15-O1-N2-C3 -124°; O1-N2-C3-C4 -55°; C6-C7-C8-C9 -4°; C7-C8-C11-F12 125°	2.22
5	H15-O1-N2-C3 125°; O1-N2-C3-C4 -178°; C6-C7-C8-C9 121°; C7-C8-C11-F12 -10°	3.26

ON[C@@H]1CCC[C@@H]1/C(=C\Cl)C(F)(F)F:

conformer	shape	ΔE (kcal/mol)
1	H15-O1-N2-C3 -124°; O1-N2-C3-C4 -165°; C6-C7-C8-C9 158°; C7-C8-C11-F12 62°	0.00
2	H15-O1-N2-C3 -126°; O1-N2-C3-C4 71°; C6-C7-C8-C9 170°; C7-C8-C11-F12 -60°	0.97
3	H15-O1-N2-C3 125°; O1-N2-C3-C4 -176°; C6-C7-C8-C9 151°; C7-C8-C11-F12 -172°	1.05
4	H15-O1-N2-C3 -124°; O1-N2-C3-C4 -57°; C6-C7-C8-C9 157°; C7-C8-C11-F12 65°	1.12
5	H15-O1-N2-C3 -124°; O1-N2-C3-C4 -59°; C6-C7-C8-C9 160°; C7-C8-C11-F12 -175°	1.47

ON[C@@H]1CCC[C@H]1/C(=C/Cl)C(F)(F)F:

conformer	shape	ΔE (kcal/mol)
1	H15-O1-N2-C3 -124°; O1-N2-C3-C4 70°; C6-C7-C8-C9 -125°; C7-C8-C11-F12 -119°	0.00
2	H15-O1-N2-C3 127°; O1-N2-C3-C4 -75°; C6-C7-C8-C9 13°; C7-C8-C11-F12 -113°	1.04
3	H15-O1-N2-C3 125°; O1-N2-C3-C4 55°; C6-C7-C8-C9 114°; C7-C8-C11-F12 -13°	1.13
4	H15-O1-N2-C3 -130°; O1-N2-C3-C4 -54°; C6-C7-C8-C9 113°; C7-C8-C11-F12 105°	1.59
5	H15-O1-N2-C3 123°; O1-N2-C3-C4 173°; C6-C7-C8-C9 -122°; C7-C8-C11-F12 121°	1.59